**Conformers (computed, gas phase, atoms numbered as in the SMILES, hydrogens last, ±0.4 kJ/mol)**

FC(F)(F)O[C@@H]1C[C@@H](C/C=C/c2nnon2)CCc2nscc2S1:

| conformer | shape | relative energy (kJ/mol) |
| --- | --- | --- |
| 1 | F1-C2-O5-C6 60°; C2-O5-C6-C7 -116°; C7-C8-C9-C10 -63°; C8-C9-C10-C11 115°; C10-C11-C12-N13 -4° | 0.00 |
| 2 | F1-C2-O5-C6 64°; C2-O5-C6-C7 -134°; C7-C8-C9-C10 -173°; C8-C9-C10-C11 107°; C10-C11-C12-N13 0° | 8.06 |
| 3 | F1-C2-O5-C6 -60°; C2-O5-C6-C7 -118°; C7-C8-C9-C10 -170°; C8-C9-C10-C11 -122°; C10-C11-C12-N13 180° | 9.32 |
| 4 | F1-C2-O5-C6 -56°; C2-O5-C6-C7 -134°; C7-C8-C9-C10 -172°; C8-C9-C10-C11 110°; C10-C11-C12-N13 -175° | 13.18 |
| 5 | F1-C2-O5-C6 -177°; C2-O5-C6-C7 -133°; C7-C8-C9-C10 78°; C8-C9-C10-C11 -128°; C10-C11-C12-N13 1° | 18.97 |

FC(F)(F)O[C@@H]1C[C@@H](C/C=C\c2nnon2)CCc2nscc2S1:

| conformer | shape | relative energy (kJ/mol) |
| --- | --- | --- |
| 1 | F1-C2-O5-C6 177°; C2-O5-C6-C7 -113°; C7-C8-C9-C10 -64°; C8-C9-C10-C11 113°; C10-C11-C12-N13 167° | 0.00 |
| 2 | F1-C2-O5-C6 59°; C2-O5-C6-C7 -107°; C7-C8-C9-C10 -63°; C8-C9-C10-C11 -83°; C10-C11-C12-N13 -173° | 2.44 |
| 3 | F1-C2-O5-C6 -178°; C2-O5-C6-C7 -133°; C7-C8-C9-C10 -55°; C8-C9-C10-C11 -87°; C10-C11-C12-N13 -167° | 5.75 |
| 4 | F1-C2-O5-C6 -60°; C2-O5-C6-C7 -116°; C7-C8-C9-C10 64°; C8-C9-C10-C11 112°; C10-C11-C12-N13 -6° | 6.76 |
| 5 | F1-C2-O5-C6 -177°; C2-O5-C6-C7 -136°; C7-C8-C9-C10 -164°; C8-C9-C10-C11 84°; C10-C11-C12-N13 -7° | 7.59 |